## Conformers of CP(C)c1[nH]cc2cccc(/C=N/O)c12 (calculated, isolated molecules, atoms numbered as in the SMILES, hydrogens last, machine-learned potential, ±0.1 kcal/mol)

conformer: shape | relative energy (kcal/mol)
1: C1-P2-C4-N5 -55°; C10-C11-C12-N13 25°; C12-N13-O14-H28 -177° | 0.00
2: C1-P2-C4-N5 -2°; C10-C11-C12-N13 -29°; C12-N13-O14-H28 178° | 0.01
3: C1-P2-C4-N5 120°; C10-C11-C12-N13 33°; C12-N13-O14-H28 -178° | 0.69